# Conformers, computed (gas phase, atoms numbered as in the SMILES, hydrogens last, ±0.1 kcal/mol)

## O=C1O[C@H](S)C[C@H]1Cl

{"conformer": "1", "shape": "O3-C4-S5-H10 74°", "relative_energy_kcal_per_mol": 0.00}
{"conformer": "2", "shape": "O3-C4-S5-H10 58°", "relative_energy_kcal_per_mol": 0.22}
{"conformer": "3", "shape": "O3-C4-S5-H10 -71°", "relative_energy_kcal_per_mol": 0.43}
{"conformer": "4", "shape": "O3-C4-S5-H10 -176°", "relative_energy_kcal_per_mol": 2.22}
{"conformer": "5", "shape": "O3-C4-S5-H10 168°", "relative_energy_kcal_per_mol": 2.65}

## O=C1O[C@H](S)C[C@@H]1Cl

{"conformer": "1", "shape": "O3-C4-S5-H10 -75°", "relative_energy_kcal_per_mol": 0.00}
{"conformer": "2", "shape": "O3-C4-S5-H10 74°", "relative_energy_kcal_per_mol": 0.16}
{"conformer": "3", "shape": "O3-C4-S5-H10 69°", "relative_energy_kcal_per_mol": 0.31}
{"conformer": "4", "shape": "O3-C4-S5-H10 -72°", "relative_energy_kcal_per_mol": 0.40}
{"conformer": "5", "shape": "O3-C4-S5-H10 177°", "relative_energy_kcal_per_mol": 3.00}

## O=C1O[C@H](S)C[C@@H]1O

{"conformer": "1", "shape": "O3-C4-S5-H10 73°; C6-C7-O8-H14 -145°", "relative_energy_kcal_per_mol": 0.00}
{"conformer": "2", "shape": "O3-C4-S5-H10 -73°; C6-C7-O8-H14 -144°", "relative_energy_kcal_per_mol": 0.29}
{"conformer": "3", "shape": "O3-C4-S5-H10 -77°; C6-C7-O8-H14 -170°", "relative_energy_kcal_per_mol": 0.96}
{"conformer": "4", "shape": "O3-C4-S5-H10 69°; C6-C7-O8-H14 -166°", "relative_energy_kcal_per_mol": 1.83}
{"conformer": "5", "shape": "O3-C4-S5-H10 51°; C6-C7-O8-H14 -56°", "relative_energy_kcal_per_mol": 2.22}

## O=C1O[C@H](S)C[C@H]1[N+](=O)[O-]

{"conformer": "1", "shape": "O3-C4-S5-H12 58°; C6-C7-N8-O9 -135°", "relative_energy_kcal_per_mol": 0.00}
{"conformer": "2", "shape": "O3-C4-S5-H12 75°; C6-C7-N8-O9 48°", "relative_energy_kcal_per_mol": 0.06}
{"conformer": "3", "shape": "O3-C4-S5-H12 -71°; C6-C7-N8-O9 52°", "relative_energy_kcal_per_mol": 0.62}
{"conformer": "4", "shape": "O3-C4-S5-H12 -175°; C6-C7-N8-O9 -133°", "relative_energy_kcal_per_mol": 2.04}
{"conformer": "5", "shape": "O3-C4-S5-H12 165°; C6-C7-N8-O9 -129°", "relative_energy_kcal_per_mol": 2.76}

## O=C1O[C@H]([N+](=O)[O-])C[C@H]1Br

{"conformer": "1", "shape": "O3-C4-N5-O6 144°", "relative_energy_kcal_per_mol": 0.00}
{"conformer": "2", "shape": "O3-C4-N5-O6 -43°", "relative_energy_kcal_per_mol": 1.69}

## O=C1O[C@H]([N+](=O)[O-])C[C@H]1C(F)(F)F

{"conformer": "1", "shape": "O3-C4-N5-O6 -39°; C8-C9-C10-F11 -176°", "relative_energy_kcal_per_mol": 0.00}
{"conformer": "2", "shape": "O3-C4-N5-O6 -43°; C8-C9-C10-F11 176°", "relative_energy_kcal_per_mol": 2.60}